Computed reaction enthalpies from bond strengths (isolated molecules, 298.15 K, bond dissociation enthalpies in kJ/mol, from a machine-learned potential, ±2 kJ/mol)

CN(C)CNCCO + CCl → COCCNCN(C)C + Cl
Broken: O-H in CN(C)CNCCO 449.7, C-Cl in CCl 349.7
Formed: O-C in COCCNCN(C)C 347.4, H-Cl in Cl 431.1
ΔH = 799.4 - 778.5 = 20.9 kJ/mol

C=CCN=CCS + S → SCC=NCS + C=C
Broken: C-C in C=CCN=CCS 369.0, S-H in S 380.5
Formed: C-S in SCC=NCS 260.6, C-H in C=C 462.1
ΔH = 749.5 - 722.7 = 26.8 kJ/mol